**Proton affinities (computed, gas phase, 298.15 K, ±0.5 kcal/mol)**

O=C(O)c1csc(F)n1:

ion formed,atom,proton affinity (kcal/mol)
O=C(O)c1csc(F)[nH+]1,N,203.9
OC(=[OH+])c1csc(F)n1,O,197.5
O=C([OH2+])c1csc(F)n1,O,177.0

c1cc2c(o1)CCO2:

ion formed,atom,proton affinity (kcal/mol)
c1cc2c(o1)CC[OH+]2,O,186.4

CSC1CCC1 (methylthiocyclobutane):

ion formed,atom,proton affinity (kcal/mol)
C[SH+]C1CCC1,S,204.1

CO[SiH2][SiH3]:

ion formed,atom,proton affinity (kcal/mol)
C[OH+][SiH2][SiH3],O,191.0

c1cc2nnoc2cn1:

ion formed,atom,proton affinity (kcal/mol)
c1cc2nnoc2c[nH+]1,N,210.2
c1cc2[nH+]noc2cn1,N,187.2
c1cc2n[nH+]oc2cn1,N,180.5

NCc1ccon1:

ion formed,atom,proton affinity (kcal/mol)
[NH3+]Cc1ccon1,N,217.2
NCc1cco[nH+]1,N,214.0

CS(=O)(=O)CC(=S)Br:

ion formed,atom,proton affinity (kcal/mol)
CS(=O)(=O)CC(=[SH+])Br,S,190.4
CS(=O)(=[OH+])CC(=S)Br,O,187.9

C#CC1CCNCS1:

ion formed,atom,proton affinity (kcal/mol)
C#CC1CC[NH2+]CS1,N,221.5
C#CC1CCNC[SH+]1,S,204.5

NCc1nccc(F)n1:

ion formed,atom,proton affinity (kcal/mol)
NCc1nc(F)cc[nH+]1,N,222.5
[NH3+]Cc1nccc(F)n1,N,221.1
NCc1nccc(F)[nH+]1,N,216.2

CC(CO)CCC1CC1:

ion formed,atom,proton affinity (kcal/mol)
CC(C[OH2+])CCC1CC1,O,198.3

COCC(N)CCl:

ion formed,atom,proton affinity (kcal/mol)
COCC([NH3+])CCl,N,222.0

NCc1conc1Br:

ion formed,atom,proton affinity (kcal/mol)
[NH3+]Cc1conc1Br,N,212.5
NCc1co[nH+]c1Br,N,205.3